Proton affinities, calculated (gas phase, 298.15 K, from a machine-learned potential, ±0.5 kcal/mol):

C=CC1CCN(CC)C1:

ion formed: atom, proton affinity (kcal/mol)
C=CC1CC[NH+](CC)C1: N, 234.1

CP(C)C1COC1=O:

C[PH+](C)C1COC1=O: P, 216.8
CP(C)C1COC1=[OH+]: O, 194.8

C#CCC=C(C)O:

C#CCC=C(C)[OH2+]: O, 189.9

BCc1ccc(N)cc1:

BCc1ccc([NH3+])cc1: N, 211.3

CP(C)C(=C=O)CCN:

C[PH+](C)C(=C=O)CCN: P, 232.0
CP(C)C(=C=O)CC[NH3+]: N, 225.9

CC[SiH2]P(C)C:

CC[SiH2][PH+](C)C: P, 228.2

CC1=CCCS1(=O)=O:

CC1=CCCS1(=O)=[OH+]: O, 197.6